Bond strengths, calculated (isolated molecules, 298.15 K, ±1.8 kJ/mol):

COCCS(=O)(=O)O:

{"bond": "C-O", "radicals_formed": "methyl radical, [CH3] + [O]CCS(=O)(=O)O", "bond_dissociation_enthalpy_kj_per_mol": 362.5}
{"bond": "C-O", "radicals_formed": "methoxy radical, C[O] + [CH2]CS(=O)(=O)O", "bond_dissociation_enthalpy_kj_per_mol": 371.9}
{"bond": "C-C", "radicals_formed": "[CH2]OC + [CH2]S(=O)(=O)O", "bond_dissociation_enthalpy_kj_per_mol": 389.1}
{"bond": "C-S", "radicals_formed": "[CH2]COC + O=[S](=O)O", "bond_dissociation_enthalpy_kj_per_mol": 345.4}
{"bond": "O-S", "radicals_formed": "COCC[S](=O)=O + hydroxyl radical, [OH]", "bond_dissociation_enthalpy_kj_per_mol": 387.8}
{"bond": "C-H", "radicals_formed": "[CH2]OCCS(=O)(=O)O + hydrogen atom, [H]", "bond_dissociation_enthalpy_kj_per_mol": 412.1}
{"bond": "C-H", "radicals_formed": "CO[CH]CS(=O)(=O)O + hydrogen atom, [H]", "bond_dissociation_enthalpy_kj_per_mol": 401.0}
{"bond": "C-H", "radicals_formed": "COC[CH]S(=O)(=O)O + hydrogen atom, [H]", "bond_dissociation_enthalpy_kj_per_mol": 431.3}
{"bond": "O-H", "radicals_formed": "COCCS([O])(=O)=O + hydrogen atom, [H]", "bond_dissociation_enthalpy_kj_per_mol": 469.4}

CS(=O)(=O)O:

{"bond": "C-S", "radicals_formed": "methyl radical, [CH3] + O=[S](=O)O", "bond_dissociation_enthalpy_kj_per_mol": 330.7}
{"bond": "O-S", "radicals_formed": "C[S](=O)=O + hydroxyl radical, [OH]", "bond_dissociation_enthalpy_kj_per_mol": 378.3}
{"bond": "C-H", "radicals_formed": "[CH2]S(=O)(=O)O + hydrogen atom, [H]", "bond_dissociation_enthalpy_kj_per_mol": 438.5}
{"bond": "O-H", "radicals_formed": "CS([O])(=O)=O + hydrogen atom, [H]", "bond_dissociation_enthalpy_kj_per_mol": 452.1}